## Bond strengths, computed (gas phase, 298.15 K, from a machine-learned potential, ±0.5 kcal/mol)

### C=CCCC(CO)S(C)(=O)=O

{"bond": "C-C", "radicals_formed": "vinyl radical, [CH]=C + [CH2]CC(CO)S(C)(=O)=O", "bond_dissociation_enthalpy_kcal_per_mol": 100.3}
{"bond": "C-C", "radicals_formed": "allyl radical, [CH2]C=C + [CH2]C(CO)S(C)(=O)=O", "bond_dissociation_enthalpy_kcal_per_mol": 73.7}
{"bond": "C-C", "radicals_formed": "[CH2]CC=C + CS(=O)(=O)[CH]CO", "bond_dissociation_enthalpy_kcal_per_mol": 90.4}
{"bond": "C-C", "radicals_formed": "C=CCC[CH]S(C)(=O)=O + [CH2]O", "bond_dissociation_enthalpy_kcal_per_mol": 87.6}
{"bond": "C-O", "radicals_formed": "[CH2]C(CCC=C)S(C)(=O)=O + hydroxyl radical, [OH]", "bond_dissociation_enthalpy_kcal_per_mol": 95.2}
{"bond": "C-S", "radicals_formed": "C=CCC[CH]CO + C[S](=O)=O", "bond_dissociation_enthalpy_kcal_per_mol": 73.0}
{"bond": "C-S", "radicals_formed": "C=CCCC(CO)[S](=O)=O + methyl radical, [CH3]", "bond_dissociation_enthalpy_kcal_per_mol": 70.2}
{"bond": "C-H", "radicals_formed": "[CH]=CCCC(CO)S(C)(=O)=O + hydrogen atom, [H]", "bond_dissociation_enthalpy_kcal_per_mol": 110.3}
{"bond": "C-H", "radicals_formed": "C=[C]CCC(CO)S(C)(=O)=O + hydrogen atom, [H]", "bond_dissociation_enthalpy_kcal_per_mol": 107.3}
{"bond": "C-H", "radicals_formed": "C=C[CH]CC(CO)S(C)(=O)=O + hydrogen atom, [H]", "bond_dissociation_enthalpy_kcal_per_mol": 84.5}
{"bond": "C-H", "radicals_formed": "C=CC[CH]C(CO)S(C)(=O)=O + hydrogen atom, [H]", "bond_dissociation_enthalpy_kcal_per_mol": 98.3}
{"bond": "C-H", "radicals_formed": "C=CCC[C](CO)S(C)(=O)=O + hydrogen atom, [H]", "bond_dissociation_enthalpy_kcal_per_mol": 98.0}
{"bond": "C-H", "radicals_formed": "C=CCCC([CH]O)S(C)(=O)=O + hydrogen atom, [H]", "bond_dissociation_enthalpy_kcal_per_mol": 94.3}
{"bond": "O-H", "radicals_formed": "C=CCCC(C[O])S(C)(=O)=O + hydrogen atom, [H]", "bond_dissociation_enthalpy_kcal_per_mol": 106.7}
{"bond": "C-H", "radicals_formed": "[CH2]S(=O)(=O)C(CO)CCC=C + hydrogen atom, [H]", "bond_dissociation_enthalpy_kcal_per_mol": 104.3}

### C=CC=C(C(=O)CC(=O)O)c1ccco1

{"bond": "C-C", "radicals_formed": "vinyl radical, [CH]=C + [CH]=C(C(=O)CC(=O)O)c1ccco1", "bond_dissociation_enthalpy_kcal_per_mol": 117.1}
{"bond": "C-C", "radicals_formed": "C=CC=[C]c1ccco1 + O=[C]CC(=O)O", "bond_dissociation_enthalpy_kcal_per_mol": 89.8}
{"bond": "C-C", "radicals_formed": "C=CC=C([C]=O)c1ccco1 + [CH2]C(=O)O", "bond_dissociation_enthalpy_kcal_per_mol": 76.2}
{"bond": "C-C", "radicals_formed": "[CH2]C(=O)C(=CC=C)c1ccco1 + O=[C]O", "bond_dissociation_enthalpy_kcal_per_mol": 85.4}
{"bond": "C-O", "radicals_formed": "C=CC=C(C(=O)C[C]=O)c1ccco1 + hydroxyl radical, [OH]", "bond_dissociation_enthalpy_kcal_per_mol": 109.5}
{"bond": "C-C", "radicals_formed": "C=CC=[C]C(=O)CC(=O)O + [c]1ccco1", "bond_dissociation_enthalpy_kcal_per_mol": 125.3}
{"bond": "C-H", "radicals_formed": "[CH]=CC=C(C(=O)CC(=O)O)c1ccco1 + hydrogen atom, [H]", "bond_dissociation_enthalpy_kcal_per_mol": 112.2}
{"bond": "C-H", "radicals_formed": "C=[C]C=C(C(=O)CC(=O)O)c1ccco1 + hydrogen atom, [H]", "bond_dissociation_enthalpy_kcal_per_mol": 94.3}
{"bond": "C-H", "radicals_formed": "C=C[C]=C(C(=O)CC(=O)O)c1ccco1 + hydrogen atom, [H]", "bond_dissociation_enthalpy_kcal_per_mol": 101.6}
{"bond": "C-H", "radicals_formed": "C=CC=C(C(=O)[CH]C(=O)O)c1ccco1 + hydrogen atom, [H]", "bond_dissociation_enthalpy_kcal_per_mol": 90.9}
{"bond": "O-H", "radicals_formed": "C=CC=C(C(=O)CC([O])=O)c1ccco1 + hydrogen atom, [H]", "bond_dissociation_enthalpy_kcal_per_mol": 110.0}
{"bond": "C-H", "radicals_formed": "C=CC=C(C(=O)CC(=O)O)c1[c]cco1 + hydrogen atom, [H]", "bond_dissociation_enthalpy_kcal_per_mol": 120.2}
{"bond": "C-H", "radicals_formed": "C=CC=C(C(=O)CC(=O)O)c1c[c]co1 + hydrogen atom, [H]", "bond_dissociation_enthalpy_kcal_per_mol": 120.3}
{"bond": "C-H", "radicals_formed": "C=CC=C(C(=O)CC(=O)O)c1cc[c]o1 + hydrogen atom, [H]", "bond_dissociation_enthalpy_kcal_per_mol": 120.2}

### N#CN1CCCCC1Cl

{"bond": "C-N", "radicals_formed": "[C]#N + ClC1CCCC[N]1", "bond_dissociation_enthalpy_kcal_per_mol": 111.5}
{"bond": "C-Cl", "radicals_formed": "N#CN1[CH]CCCC1 + chlorine atom, [Cl]", "bond_dissociation_enthalpy_kcal_per_mol": 81.7}
{"bond": "C-H", "radicals_formed": "N#CN1[CH]CCCC1Cl + hydrogen atom, [H]", "bond_dissociation_enthalpy_kcal_per_mol": 96.3}
{"bond": "C-H", "radicals_formed": "N#CN1C[CH]CCC1Cl + hydrogen atom, [H]", "bond_dissociation_enthalpy_kcal_per_mol": 100.5}
{"bond": "C-H", "radicals_formed": "N#CN1CC[CH]CC1Cl + hydrogen atom, [H]", "bond_dissociation_enthalpy_kcal_per_mol": 100.2}
{"bond": "C-H", "radicals_formed": "N#CN1CCC[CH]C1Cl + hydrogen atom, [H]", "bond_dissociation_enthalpy_kcal_per_mol": 99.0}
{"bond": "C-H", "radicals_formed": "N#CN1CCCC[C]1Cl + hydrogen atom, [H]", "bond_dissociation_enthalpy_kcal_per_mol": 97.0}

### CC(C)(C)COC(=O)C[N+](=O)[O-]

{"bond": "C-C", "radicals_formed": "methyl radical, [CH3] + C[C](C)COC(=O)C[N+](=O)[O-]", "bond_dissociation_enthalpy_kcal_per_mol": 87.9}
{"bond": "C-C", "radicals_formed": "tert-butyl radical, C[C](C)C + [CH2]OC(=O)C[N+](=O)[O-]", "bond_dissociation_enthalpy_kcal_per_mol": 89.7}
{"bond": "C-O", "radicals_formed": "[CH2]C(C)(C)C + [O]C(=O)C[N+](=O)[O-]", "bond_dissociation_enthalpy_kcal_per_mol": 95.4}
{"bond": "C-O", "radicals_formed": "CC(C)(C)C[O] + O=[C]C[N+](=O)[O-]", "bond_dissociation_enthalpy_kcal_per_mol": 100.9}
{"bond": "C-C", "radicals_formed": "CC(C)(C)CO[C]=O + [CH2][N+](=O)[O-]", "bond_dissociation_enthalpy_kcal_per_mol": 88.9}
{"bond": "C-H", "radicals_formed": "[CH2]C(C)(C)COC(=O)C[N+](=O)[O-] + hydrogen atom, [H]", "bond_dissociation_enthalpy_kcal_per_mol": 102.8}
{"bond": "C-H", "radicals_formed": "CC(C)(C)[CH]OC(=O)C[N+](=O)[O-] + hydrogen atom, [H]", "bond_dissociation_enthalpy_kcal_per_mol": 99.7}
{"bond": "C-H", "radicals_formed": "CC(C)(C)COC(=O)[CH][N+](=O)[O-] + hydrogen atom, [H]", "bond_dissociation_enthalpy_kcal_per_mol": 100.1}
{"bond": "C-N", "radicals_formed": "[CH2]C(=O)OCC(C)(C)C + O=[N+][O-]", "bond_dissociation_enthalpy_kcal_per_mol": 52.9}